Tautomers, computed (gas phase, 298.15 K, machine-learned potential, ±2 kJ/mol):

| tautomer A | tautomer B | ΔH (A to B) (kJ/mol) | ΔG (A to B) (kJ/mol) | B at equilibrium (%) |
| --- | --- | --- | --- | --- |
| Cc1cc(=N)[nH]o1 | Cc1cc(N)no1 | -78.3 | -79.4 | >99 |
| C#Cc1cccc2c1=NC(=CO)C=2 | C#Cc1cccc2cc(C=O)[nH]c12 | -106.4 | -107.3 | >99 |
| C#Cc1cccc2c1=NC(C=O)C=2 | C#Cc1cccc2cc(C=O)[nH]c12 | -156.2 | -153.5 | >99 |